Conformers of O=C(O)C[C@@H]1C=C1c1ccc(Cl)cc1, computed (isolated molecules, atoms numbered as in the SMILES, hydrogens last, from a machine-learned potential, ±0.1 kcal/mol)

conformer	shape	ΔE (kcal/mol)
1	O1-C2-O3-H15 0°; O1-C2-C4-C5 -3°; C2-C4-C5-C6 151°; C6-C7-C8-C9 176°	0.00
2	O1-C2-O3-H15 1°; O1-C2-C4-C5 -83°; C2-C4-C5-C6 157°; C6-C7-C8-C9 -170°	1.08
3	O1-C2-O3-H15 0°; O1-C2-C4-C5 1°; C2-C4-C5-C6 -84°; C6-C7-C8-C9 178°	1.61
4	O1-C2-O3-H15 2°; O1-C2-C4-C5 -93°; C2-C4-C5-C6 33°; C6-C7-C8-C9 4°	1.71
5	O1-C2-O3-H15 -1°; O1-C2-C4-C5 99°; C2-C4-C5-C6 -79°; C6-C7-C8-C9 -180°	1.87